**Reaction enthalpies from bond strengths (computed, gas phase, 298.15 K, bond dissociation enthalpies in kJ/mol, from a machine-learned potential, ±1.9 kJ/mol)**

C=CC=C=CCCl + C → CCCl + C=C=CC=C; broken C-C in C=CC=C=CCCl 296.4, C-H in C 438.0; formed C-C in CCCl 373.0, C-H in C=C=CC=C 349.8; ΔH 734.4 - 722.8 = 11.6 kJ/mol